Calculated vibrations of C=CCNC(=O)OCNC(C)=O, C7H12N2O3 (isolated molecules, harmonic)

Frequencies (harmonic, cm-1): 8, 25, 40, 46, 74, 92, 100, 142, 195, 276, 337, 352, 356, 432, 488, 501, 532, 594, 617, 658, 676, 733, 795, 869, 901, 937, 949, 1000, 1010, 1020, 1042, 1060, 1118, 1159, 1176, 1179, 1254, 1283, 1304, 1316, 1343, 1378, 1405, 1438, 1463, 1479, 1485, 1492, 1496, 1542, 1573, 1695, 1767, 1774, 3056, 3058, 3114, 3118, 3137, 3145, 3162, 3163, 3195, 3240, 3646, 3650
Zero-point energy: 518.4 kJ/mol
Entropy at 298.15 K (vibrations below 60 cm^-1 counted as 60): 493.6 J/(mol K)
Rotational constants (GHz): 2.801, 0.331, 0.325